# Calculated conformers (gas phase, atoms numbered as in the SMILES, hydrogens last, ±0.1 kcal/mol)

## Oc1c(C(F)(F)F)cc(C(F)F)c(S)c1O

conformer: shape | relative energy (kcal/mol)
1: H17-O1-C2-C3 180°; C2-C3-C4-F5 60°; C8-C9-C10-F11 -108°; C9-C13-S14-H20 -69°; C13-C15-O16-H21 -5° | 0.00
2: H17-O1-C2-C3 -179°; C2-C3-C4-F5 61°; C8-C9-C10-F11 -118°; C9-C13-S14-H20 67°; C13-C15-O16-H21 5° | 1.26
3: H17-O1-C2-C3 -15°; C2-C3-C4-F5 -74°; C8-C9-C10-F11 -120°; C9-C13-S14-H20 0°; C13-C15-O16-H21 179° | 1.82
4: H17-O1-C2-C3 -1°; C2-C3-C4-F5 -115°; C8-C9-C10-F11 -123°; C9-C13-S14-H20 -68°; C13-C15-O16-H21 -4° | 5.32

## C#C/C=C/C(=O)OCC1CC1

1: C3-C4-C5-O6 0°; C4-C5-O7-C8 -178°; C5-O7-C8-C9 94°; O7-C8-C9-C10 -154° | 0.00
2: C3-C4-C5-O6 1°; C4-C5-O7-C8 -179°; C5-O7-C8-C9 78°; O7-C8-C9-C10 146° | 0.06
3: C3-C4-C5-O6 1°; C4-C5-O7-C8 179°; C5-O7-C8-C9 180°; O7-C8-C9-C10 -82° | 0.23
4: C3-C4-C5-O6 -177°; C4-C5-O7-C8 -177°; C5-O7-C8-C9 94°; O7-C8-C9-C10 -85° | 0.67
5: C3-C4-C5-O6 179°; C4-C5-O7-C8 -180°; C5-O7-C8-C9 179°; O7-C8-C9-C10 151° | 0.81

## Cc1ccc(CN)c2cc(NNC(F)F)cc(C(F)(F)CO)c12

1: C4-C5-C6-N7 111°; C5-C6-N7-H31 -59°; C9-C10-N11-N12 20°; C10-N11-N12-C13 -101°; N11-N12-C13-F14 -171° | 0.00
2: C4-C5-C6-N7 -103°; C5-C6-N7-H31 -64°; C9-C10-N11-N12 18°; C10-N11-N12-C13 -99°; N11-N12-C13-F14 -172° | 0.02
3: C4-C5-C6-N7 115°; C5-C6-N7-H31 -172°; C9-C10-N11-N12 -152°; C10-N11-N12-C13 87°; N11-N12-C13-F14 177° | 0.28
4: C4-C5-C6-N7 -3°; C5-C6-N7-H31 -71°; C9-C10-N11-N12 -21°; C10-N11-N12-C13 -90°; N11-N12-C13-F14 -177° | 0.84
5: C4-C5-C6-N7 -2°; C5-C6-N7-H31 59°; C9-C10-N11-N12 155°; C10-N11-N12-C13 -90°; N11-N12-C13-F14 -175° | 1.99

## CC(C)(C)c1cc(O)n[nH]1

1: C1-C2-C5-C6 0°; C6-C7-O8-H21 180° | 0.00
2: C1-C2-C5-C6 -119°; C6-C7-O8-H21 -1° | 3.25

## NC(=O)/C=N/Cc1ccc(C(F)(F)F)cc1

1: H17-N1-C2-O3 180°; N1-C2-C4-N5 2°; C4-N5-C6-C7 120°; N5-C6-C7-C8 -101°; C9-C10-C11-F12 -90° | 0.00
2: H17-N1-C2-O3 178°; N1-C2-C4-N5 0°; C4-N5-C6-C7 -121°; N5-C6-C7-C8 108°; C9-C10-C11-F12 34° | 0.01
3: H17-N1-C2-O3 -1°; N1-C2-C4-N5 1°; C4-N5-C6-C7 122°; N5-C6-C7-C8 -118°; C9-C10-C11-F12 162° | 0.01
4: H17-N1-C2-O3 -179°; N1-C2-C4-N5 0°; C4-N5-C6-C7 123°; N5-C6-C7-C8 -126°; C9-C10-C11-F12 -172° | 0.06
5: H17-N1-C2-O3 -179°; N1-C2-C4-N5 -1°; C4-N5-C6-C7 118°; N5-C6-C7-C8 -46°; C9-C10-C11-F12 -63° | 0.07

## C=C[C@H](CC#N)C[C@H]([SiH3])C=C

1: C1-C2-C3-C4 -120°; C2-C3-C4-C5 -68°; C2-C3-C7-C8 178°; C3-C7-C8-Si9 177°; C7-C8-C10-C11 -131° | 0.00
2: C1-C2-C3-C4 -116°; C2-C3-C4-C5 -62°; C2-C3-C7-C8 -61°; C3-C7-C8-Si9 -66°; C7-C8-C10-C11 14° | 0.95
3: C1-C2-C3-C4 -115°; C2-C3-C4-C5 178°; C2-C3-C7-C8 -61°; C3-C7-C8-Si9 -65°; C7-C8-C10-C11 -129° | 1.25
4: C1-C2-C3-C4 -116°; C2-C3-C4-C5 61°; C2-C3-C7-C8 -177°; C3-C7-C8-Si9 177°; C7-C8-C10-C11 -131° | 1.34
5: C1-C2-C3-C4 -118°; C2-C3-C4-C5 167°; C2-C3-C7-C8 -168°; C3-C7-C8-Si9 -178°; C7-C8-C10-C11 -128° | 1.71